## Isomers (calculated, isolated molecules, 298.15 K, ±1 kJ/mol)

### C9H14N2O2

isomer: ΔH relative to the lowest isomer listed (kJ/mol)
- CO/C(CCC(C)=O)=N/CCC#N: 0.0
- CO/C(CCC(C)=O)=N\CCC#N: 12.8

### C10H10O

- C=C/C=C\Oc1ccccc1: 0.0
- C=C/C=C/Oc1ccccc1: 0.8

### C6H8O3

- O=C[C@@H](O)/C=C/[C@@H]1CO1: 0.0
- O=C[C@@H](O)/C=C/[C@H]1CO1: 0.0
- O=C[C@@H](O)/C=C\[C@H]1CO1: 4.6
- O=C[C@@H](O)/C=C\[C@@H]1CO1: 5.1

### C14H21F3N4O

- CC(C)(C)N1C[C@@H](OC(F)(F)F)c2cncnc2C[C@H]1CN: 0.0
- CC(C)(C)N1C[C@@H](OC(F)(F)F)c2cncnc2C[C@@H]1CN: 5.8

### C10H12OS

- COC/C=C/c1cccc(S)c1: 0.0
- COC/C=C\c1cccc(S)c1: 5.2

### C10H8FNO

- C#C/C(Cc1ccc(F)cc1)=N\O: 0.0
- C#C/C(Cc1ccc(F)cc1)=N/O: 2.7

### C12H11F3O3

- CC(=O)O/C=C/[C@@H](O)c1ccc(C(F)(F)F)cc1: 0.0
- CC(=O)O/C=C\[C@@H](O)c1ccc(C(F)(F)F)cc1: 1.4

### C20H37N3S

- CC[C@@]12CCC[C@]1(C[C@@H]1NCSCC[C@@H]3NCCCC[C@@H]31)NCC2: 0.0
- CC[C@@]12CCC[C@@]1(C[C@H]1NCSCC[C@@H]3NCCCC[C@H]31)NCC2: 59.4
- CC[C@@]12CCC[C@@]1(C[C@@H]1NCSCC[C@H]3NCCCC[C@H]13)NCC2: 70.7
- CC[C@@]12CCC[C@@]1(C[C@@H]1NCSCC[C@@H]3NCCCC[C@@H]31)NCC2: 78.9